**Calculated conformers (isolated molecules, atoms numbered as in the SMILES, hydrogens last, from a machine-learned potential, ±0.4 kJ/mol)**

**CN(C)/C(=C\c1ccco1)C1CC1**

conformer: shape | ΔE (kJ/mol)
- 1: C1-N2-C4-C5 68°; C4-C5-C6-C7 7°; N2-C4-C11-C12 -160° | 0.0
- 2: C1-N2-C4-C5 -73°; C4-C5-C6-C7 -7°; N2-C4-C11-C12 -147° | 2.6
- 3: C1-N2-C4-C5 166°; C4-C5-C6-C7 164°; N2-C4-C11-C12 91° | 6.0
- 4: C1-N2-C4-C5 140°; C4-C5-C6-C7 -43°; N2-C4-C11-C12 -120° | 9.0
- 5: C1-N2-C4-C5 -46°; C4-C5-C6-C7 169°; N2-C4-C11-C12 -139° | 10.7

**C=C(/C=C/SC)S(C)(=O)=O**

- 1: C1-C2-C3-C4 169°; C3-C4-S5-C6 157°; C1-C2-S7-C8 111° | 0.0
- 2: C1-C2-C3-C4 170°; C3-C4-S5-C6 167°; C1-C2-S7-C8 110° | 0.2
- 3: C1-C2-C3-C4 37°; C3-C4-S5-C6 -157°; C1-C2-S7-C8 -113° | 5.0
- 4: C1-C2-C3-C4 -38°; C3-C4-S5-C6 153°; C1-C2-S7-C8 113° | 5.1

**COCNc1cccc(OC(C)=O)c1**

- 1: C1-O2-C3-N4 -64°; O2-C3-N4-C5 -83°; C3-N4-C5-C6 -158°; C8-C9-O10-C11 120°; C9-O10-C11-C12 179° | 0.0
- 2: C1-O2-C3-N4 -63°; O2-C3-N4-C5 -81°; C3-N4-C5-C6 -158°; C8-C9-O10-C11 -64°; C9-O10-C11-C12 -180° | 1.2
- 3: C1-O2-C3-N4 62°; O2-C3-N4-C5 60°; C3-N4-C5-C6 -173°; C8-C9-O10-C11 -66°; C9-O10-C11-C12 -179° | 1.4
- 4: C1-O2-C3-N4 64°; O2-C3-N4-C5 82°; C3-N4-C5-C6 -25°; C8-C9-O10-C11 66°; C9-O10-C11-C12 180° | 2.0
- 5: C1-O2-C3-N4 62°; O2-C3-N4-C5 61°; C3-N4-C5-C6 7°; C8-C9-O10-C11 92°; C9-O10-C11-C12 -178° | 2.2

**COCC(=S)OC**

- 1: C1-O2-C3-C4 -70°; O2-C3-C4-S5 152°; C3-C4-O6-C7 -179° | 0.0
- 2: C1-O2-C3-C4 -178°; O2-C3-C4-S5 -144°; C3-C4-O6-C7 178° | 4.8
- 3: C1-O2-C3-C4 68°; O2-C3-C4-S5 79°; C3-C4-O6-C7 178° | 7.0
- 4: C1-O2-C3-C4 -68°; O2-C3-C4-S5 125°; C3-C4-O6-C7 -5° | 28.7

**NC[C@@H]1OCN[C@@H]1S(=O)(=O)N(C(=O)O)c1ccccn1**

- 1: H21-N1-C2-C3 157°; N1-C2-C3-O4 -173°; N6-C7-S8-O9 165°; C7-S8-N11-C12 -83°; S8-N11-C12-O13 -11°; hydrogen bond N1-H···O9 2.23 Å | 0.0
- 2: H21-N1-C2-C3 168°; N1-C2-C3-O4 53°; N6-C7-S8-O9 -42°; C7-S8-N11-C12 78°; S8-N11-C12-O13 167°; hydrogen bond N6-H···N20 2.11 Å | 1.6
- 3: H21-N1-C2-C3 -180°; N1-C2-C3-O4 -64°; N6-C7-S8-O9 166°; C7-S8-N11-C12 -83°; S8-N11-C12-O13 -11° | 3.8
- 4: H21-N1-C2-C3 -65°; N1-C2-C3-O4 -57°; N6-C7-S8-O9 179°; C7-S8-N11-C12 -81°; S8-N11-C12-O13 173° | 4.1
- 5: H21-N1-C2-C3 71°; N1-C2-C3-O4 53°; N6-C7-S8-O9 -177°; C7-S8-N11-C12 73°; S8-N11-C12-O13 173°; hydrogen bond N1-H···O10 2.20 Å | 7.6

**N/N=C\C=C/c1ccncc1**

- 1: H12-N1-N2-C3 -163°; N2-C3-C4-C5 162°; C4-C5-C6-C7 -32° | 0.0
- 2: H12-N1-N2-C3 28°; N2-C3-C4-C5 166°; C4-C5-C6-C7 145° | 4.6
- 3: H12-N1-N2-C3 24°; N2-C3-C4-C5 49°; C4-C5-C6-C7 16° | 5.3